# Reaction enthalpies from bond strengths, calculated (gas phase, 298.15 K, bond dissociation enthalpies in kcal/mol, machine-learned potential, ±0.6 kcal/mol)

NCC(=O)NCF + C (methane) → CF (fluoromethane) + CNC(=O)CN; broken F-C in NCC(=O)NCF 108.9, C-H in C (methane) 104.7; formed F-C in CF (fluoromethane) 110.3, C-H in CNC(=O)CN 93.1; ΔH 213.6 - 203.4 = 10.2 kcal/mol

CS(=O)(=O)COC(=O)C[N+](=O)[O-] + S (hydrogen sulfide) → O=[N+]([O-])CS + CS(=O)(=O)COC=O; broken C-C in CS(=O)(=O)COC(=O)C[N+](=O)[O-] 89.1, S-H in S (hydrogen sulfide) 90.9; formed C-S in O=[N+]([O-])CS 72.1, C-H in CS(=O)(=O)COC=O 99.7; ΔH 180.0 - 171.8 = 8.2 kcal/mol

Cc1cccc(C=CCC(=O)O)c1 + O (water) → O=C(O)CC=CO + Cc1ccccc1 (toluene); broken C-C in Cc1cccc(C=CCC(=O)O)c1 116.7, O-H in O (water) 118.6; formed C-O in O=C(O)CC=CO 112.0, C-H in Cc1ccccc1 (toluene) 112.4; ΔH 235.3 - 224.4 = 10.9 kcal/mol